Relaxed molecules: calculated positions (Å); atoms in the order of the SMILES, hydrogens last

atom x y z
C1 -0.44 -0.32 2.46
C2 -0.34 -0.98 1.10
N3 1.03 -0.89 0.63
C4 1.41 -0.07 -0.26
S5 0.42 1.16 -1.14
C6 -0.45 0.22 -2.36
O7 1.37 1.99 -1.83
O8 -0.54 1.74 -0.25
H9 0.28 -0.76 3.15
H10 -0.24 0.75 2.38
H11 -1.44 -0.45 2.87
H12 -1.06 -0.52 0.42
H13 -0.57 -2.04 1.18
H14 2.45 -0.02 -0.56
H15 -1.12 -0.48 -1.87
H16 0.27 -0.29 -2.99
H17 -1.01 0.95 -2.94

Bonds of each atom but hydrogen, with their lengths:
C1: C2 1.51, H9 1.09, H10 1.09, H11 1.09
C2: C1 1.51, N3 1.45, H12 1.09, H13 1.09
N3: C2 1.45, C4 1.27
C4: N3 1.27, S5 1.81, H14 1.08
S5: C4 1.81, C6 1.77, O7 1.44, O8 1.43
C6: S5 1.77, H15 1.09, H16 1.08, H17 1.09
O7: S5 1.44
O8: S5 1.43

Double bonds: N3=C4, S5=O7, S5=O8

SMILES: CC/N=C\S(C)(=O)=O


atom x y z
C1 -1.12 1.57 -0.33
C2 -0.68 0.51 0.67
C3 -1.71 0.36 1.79
C4 -0.46 -0.85 -0.03
C5 0.70 -0.81 -0.98
N6 0.60 -0.80 -2.26
B7 2.20 -0.76 -0.45
O8 3.20 -0.67 -1.35
O9 2.44 -0.83 0.89
H10 -1.22 2.54 0.16
H11 -2.09 1.31 -0.76
H12 -0.40 1.68 -1.14
H13 0.27 0.81 1.11
H14 -1.88 1.32 2.28
H15 -2.66 0.01 1.39
H16 -1.37 -0.36 2.54
H17 -1.37 -1.13 -0.56
H18 -0.27 -1.61 0.74
H19 -0.37 -0.84 -2.56
H20 2.81 -0.66 -2.23
H21 3.38 -0.80 1.08

Bonds of each atom but hydrogen, with their lengths:
C1: C2 1.52, H10 1.09, H11 1.09, H12 1.09
C2: C1 1.52, C3 1.53, C4 1.55, H13 1.09
C3: C2 1.53, H14 1.09, H15 1.09, H16 1.09
C4: C2 1.55, C5 1.50, H17 1.09, H18 1.10
C5: C4 1.50, N6 1.28, B7 1.59
N6: C5 1.28, H19 1.02
B7: C5 1.59, O8 1.35, O9 1.36
O8: B7 1.35, H20 0.96
O9: B7 1.36, H21 0.96

Double bond: C5=N6

SMILES: CC(C)CC(=N)B(O)O